## Vibrations, computed (isolated molecules, harmonic)

### CC/C=C/[C@@H]1C[C@H](C(F)(F)F)C[C@@H](N(N)C(F)(F)F)[C@@H]1OC, C13H20F6N2O

Harmonic vibrations (cm^-1): 30, 35, 42, 51, 56, 61, 74, 89, 96, 115, 137, 173, 180, 184, 200, 230, 244, 251, 276, 292, 309, 314, 340, 364, 375, 390, 415, 429, 438, 477, 487, 509, 566, 576, 582, 613, 638, 660, 667, 699, 738, 789, 805, 828, 855, 896, 914, 917, 928, 962, 976, 990, 996, 1013, 1044, 1063, 1096, 1099, 1118, 1138, 1141, 1147, 1153, 1161, 1182, 1188, 1197, 1212, 1215, 1226, 1269, 1274, 1278, 1286, 1294, 1304, 1313, 1322, 1334, 1339, 1348, 1368, 1369, 1377, 1386, 1402, 1413, 1418, 1422, 1440, 1482, 1490, 1500, 1501, 1505, 1512, 1515, 1519, 1673, 1723, 3004, 3007, 3015, 3028, 3036, 3055, 3070, 3071, 3074, 3083, 3085, 3110, 3111, 3113, 3118, 3136, 3141, 3146, 3438, 3592
Zero-point energy: 888.0 kJ/mol
Entropy at 298.15 K (vibrations below 60 cm^-1 counted as 60): 661.9 J/(mol K)
Rotational constants (GHz): 0.332, 0.193, 0.144

### CO[C@@H](F)Cl, C2H4ClFO

Harmonic vibrations (cm^-1): 86, 187, 281, 385, 428, 650, 791, 954, 1064, 1185, 1198, 1246, 1321, 1397, 1483, 1505, 1519, 3064, 3147, 3172, 3182
Zero-point energy: 168.9 kJ/mol
Entropy at 298.15 K (vibrations below 60 cm^-1 counted as 60): 319.7 J/(mol K)
Rotational constants (GHz): 5.669, 3.295, 2.525

### CC(C)(C)[C@@H]1CO[C@H]2[C@@H](CNC[C@@H]2/C=N/C=C\c2cncnn2)C1, C18H27N5O

Harmonic vibrations (cm^-1): 8, 18, 33, 36, 47, 61, 86, 121, 135, 161, 180, 200, 234, 236, 253, 262, 272, 292, 306, 313, 333, 346, 353, 371, 383, 385, 403, 416, 424, 447, 457, 494, 513, 535, 557, 589, 611, 638, 679, 684, 757, 782, 793, 811, 838, 842, 848, 866, 902, 905, 939, 941, 947, 954, 960, 964, 967, 985, 994, 1008, 1025, 1033, 1043, 1045, 1059, 1073, 1080, 1083, 1101, 1111, 1130, 1142, 1156, 1160, 1174, 1182, 1203, 1213, 1236, 1242, 1243, 1252, 1252, 1280, 1300, 1303, 1306, 1323, 1336, 1343, 1351, 1363, 1367, 1382, 1390, 1396, 1397, 1401, 1403, 1408, 1422, 1428, 1432, 1440, 1457, 1481, 1484, 1490, 1494, 1497, 1505, 1506, 1514, 1521, 1524, 1532, 1541, 1605, 1673, 1693, 2960, 2966, 2967, 2976, 2996, 3018, 3023, 3024, 3026, 3031, 3035, 3050, 3069, 3081, 3096, 3098, 3102, 3102, 3109, 3113, 3114, 3125, 3132, 3200, 3206, 3210, 3550
Zero-point energy: 1159.1 kJ/mol
Entropy at 298.15 K (vibrations below 60 cm^-1 counted as 60): 648.6 J/(mol K)
Rotational constants (GHz): 0.710, 0.090, 0.084

### C=C[C@@H](CC#N)C[C@H](C=C)c1ccc(F)cc1, C15H16FN

Harmonic vibrations (cm^-1): 25, 41, 44, 63, 82, 100, 113, 136, 140, 193, 208, 270, 288, 331, 340, 360, 374, 416, 424, 441, 460, 490, 549, 558, 626, 644, 662, 729, 734, 768, 828, 833, 846, 854, 896, 918, 939, 948, 956, 970, 979, 980, 1014, 1027, 1029, 1035, 1055, 1101, 1113, 1121, 1173, 1177, 1222, 1228, 1251, 1265, 1274, 1291, 1312, 1320, 1328, 1332, 1354, 1365, 1375, 1400, 1449, 1457, 1467, 1476, 1495, 1550, 1643, 1656, 1688, 1693, 2295, 3020, 3029, 3049, 3062, 3076, 3111, 3136, 3143, 3144, 3158, 3178, 3182, 3214, 3214, 3235, 3242
Zero-point energy: 710.5 kJ/mol
Entropy at 298.15 K (vibrations below 60 cm^-1 counted as 60): 549.0 J/(mol K)
Rotational constants (GHz): 0.699, 0.271, 0.236

### C=C[C@@H]1CC[C@H](C(C)(C)C)[C@](F)(N(C)CB(O)O)C1, C14H27BFNO2

Harmonic vibrations (cm^-1): 41, 53, 54, 68, 79, 90, 131, 151, 174, 189, 233, 262, 277, 278, 285, 302, 312, 317, 324, 341, 350, 355, 365, 377, 388, 397, 418, 442, 457, 468, 494, 512, 521, 549, 565, 596, 630, 644, 683, 746, 769, 796, 806, 852, 870, 878, 924, 937, 942, 945, 950, 955, 962, 982, 1012, 1014, 1020, 1032, 1042, 1050, 1075, 1096, 1109, 1135, 1140, 1156, 1164, 1190, 1209, 1224, 1236, 1253, 1276, 1278, 1288, 1307, 1318, 1326, 1340, 1348, 1354, 1368, 1385, 1391, 1397, 1400, 1406, 1417, 1426, 1431, 1462, 1465, 1475, 1479, 1487, 1491, 1499, 1503, 1511, 1514, 1518, 1524, 1526, 1538, 1692, 3023, 3026, 3027, 3029, 3031, 3034, 3038, 3046, 3060, 3078, 3082, 3089, 3093, 3099, 3102, 3104, 3110, 3117, 3123, 3127, 3130, 3132, 3143, 3145, 3234, 3850, 3899
Zero-point energy: 1069.1 kJ/mol
Entropy at 298.15 K (vibrations below 60 cm^-1 counted as 60): 604.5 J/(mol K)
Rotational constants (GHz): 0.442, 0.317, 0.236

### COC(=O)/C=C/C=N, C5H7NO2

Harmonic vibrations (cm^-1): 56, 115, 145, 160, 166, 266, 288, 344, 386, 575, 684, 734, 810, 911, 938, 1015, 1047, 1084, 1106, 1186, 1194, 1224, 1268, 1285, 1347, 1419, 1478, 1496, 1508, 1647, 1704, 1785, 3056, 3067, 3149, 3183, 3193, 3196, 3472
Zero-point energy: 309.2 kJ/mol
Entropy at 298.15 K (vibrations below 60 cm^-1 counted as 60): 382.4 J/(mol K)
Rotational constants (GHz): 9.123, 0.809, 0.747